# Bond strengths (calculated, gas phase, 298.15 K, ±2 kJ/mol)

## C=CCCC(=O)N=[N+]=[N-]

bond	radicals formed	bond dissociation enthalpy (kJ/mol)
C-H	[CH]=CCCC(=O)N=[N+]=[N-] + hydrogen atom ([H])	464
C-H	C=[C]CCC(=O)N=[N+]=[N-] + hydrogen atom ([H])	453
C-C	vinyl radical ([CH]=C) + [CH2]CC(=O)N=[N+]=[N-]	420
C-H	C=CC[CH]C(=O)N=[N+]=[N-] + hydrogen atom ([H])	390
C-C	[CH2]CC=C + [N-]=[N+]=N[C]=O	379
C-H	C=C[CH]CC(=O)N=[N+]=[N-] + hydrogen atom ([H])	360
C-N	C=CCC[C]=O + [N]=[N+]=[N-]	328
C-C	allyl radical ([CH2]C=C) + [CH2]C(=O)N=[N+]=[N-]	295

## Cc1nc(CN)cs1

bond	radicals formed	bond dissociation enthalpy (kJ/mol)
C-H	Cc1nc(CN)[c]s1 + hydrogen atom ([H])	495
C-C	methyl radical ([CH3]) + NCc1cs[c]n1	436
N-H	Cc1nc(C[NH])cs1 + hydrogen atom ([H])	421
C-C	Cc1n[c]cs1 + [CH2]N	415
C-H	[CH2]c1nc(CN)cs1 + hydrogen atom ([H])	372
C-H	Cc1nc([CH]N)cs1 + hydrogen atom ([H])	336
C-N	[CH2]c1csc(C)n1 + amino radical ([NH2])	310

## OCCc1cncnn1

bond	radicals formed	bond dissociation enthalpy (kJ/mol)
C-H	OCCc1cn[c]nn1 + hydrogen atom ([H])	464
O-H	[O]CCc1cncnn1 + hydrogen atom ([H])	447
C-H	OCCc1[c]ncnn1 + hydrogen atom ([H])	439
C-C	[CH2]CO + [c]1cncnn1	435
C-O	hydroxyl radical ([OH]) + [CH2]Cc1cncnn1	404
C-H	O[CH]Cc1cncnn1 + hydrogen atom ([H])	394
C-H	OC[CH]c1cncnn1 + hydrogen atom ([H])	378
C-C	[CH2]O + [CH2]c1cncnn1	329